## Computed vibrations of FC(F)(F)CCCc1ccc(C(F)(F)F)cc1, C11H10F6 (gas phase, harmonic)

Harmonic vibrations (cm^-1): 7, 25, 28, 32, 80, 110, 143, 166, 201, 219, 308, 341, 354, 368, 393, 409, 418, 456, 527, 544, 557, 584, 598, 619, 646, 669, 744, 748, 790, 822, 847, 857, 858, 908, 977, 991, 993, 1037, 1040, 1083, 1092, 1120, 1142, 1175, 1178, 1206, 1206, 1234, 1235, 1270, 1289, 1332, 1341, 1350, 1359, 1370, 1381, 1431, 1450, 1486, 1496, 1508, 1560, 1629, 1669, 3042, 3053, 3067, 3089, 3101, 3125, 3177, 3179, 3210, 3210
Zero-point energy: 516 kJ/mol
Entropy at 298.15 K (vibrations below 60 cm^-1 counted as 60): 525.3 J/(mol K)
Rotational constants (GHz): 0.945, 0.173, 0.164